## Bond lengths and angles (calculated, isolated molecules, atoms numbered as in the SMILES, hydrogens last)

### FC(F)(F)O[C@@H]1CC[C@@H](C(F)(F)F)CC1

{"bond": "F1-C2", "length_angstrom": 1.342}
{"bond": "C2-F3", "length_angstrom": 1.341}
{"bond": "C2-F4", "length_angstrom": 1.321}
{"bond": "C2-O5", "length_angstrom": 1.333}
{"bond": "O5-C6", "length_angstrom": 1.449}
{"bond": "C6-C7", "length_angstrom": 1.514}
{"bond": "C7-C8", "length_angstrom": 1.525}
{"bond": "C8-C9", "length_angstrom": 1.528}
{"bond": "C9-C10", "length_angstrom": 1.509}
{"bond": "C10-F11", "length_angstrom": 1.340}
{"bond": "C10-F12", "length_angstrom": 1.339}
{"bond": "C10-F13", "length_angstrom": 1.340}
{"bond": "C9-C14", "length_angstrom": 1.527}
{"bond": "C14-C15", "length_angstrom": 1.526}
{"bond": "C15-C6", "length_angstrom": 1.516}
{"bond": "C6-H16", "length_angstrom": 1.092}
{"bond": "C7-H17", "length_angstrom": 1.093}
{"bond": "C7-H18", "length_angstrom": 1.089}
{"bond": "C8-H19", "length_angstrom": 1.093}
{"bond": "C8-H20", "length_angstrom": 1.089}
{"bond": "C9-H21", "length_angstrom": 1.094}
{"bond": "C14-H22", "length_angstrom": 1.089}
{"bond": "C14-H23", "length_angstrom": 1.093}
{"bond": "C15-H24", "length_angstrom": 1.089}
{"bond": "C15-H25", "length_angstrom": 1.093}

{"angle": "F1-C2-F3", "value_degrees": 106.1}
{"angle": "F1-C2-F4", "value_degrees": 108.2}
{"angle": "F1-C2-O5", "value_degrees": 112.9}
{"angle": "F3-C2-F4", "value_degrees": 108.1}
{"angle": "F3-C2-O5", "value_degrees": 112.7}
{"angle": "F4-C2-O5", "value_degrees": 108.6}
{"angle": "C2-O5-C6", "value_degrees": 115.8}
{"angle": "O5-C6-C7", "value_degrees": 106.9}
{"angle": "O5-C6-C15", "value_degrees": 109.7}
{"angle": "C7-C6-C15", "value_degrees": 111.7}
{"angle": "C6-C7-C8", "value_degrees": 110.8}
{"angle": "C7-C8-C9", "value_degrees": 110.6}
{"angle": "C8-C9-C10", "value_degrees": 111.0}
{"angle": "C8-C9-C14", "value_degrees": 110.9}

### FC(F)(F)O[C@@H]1CC[C@@H](Cl)CC1

{"bond": "F1-C2", "length_angstrom": 1.322}
{"bond": "C2-F3", "length_angstrom": 1.342}
{"bond": "C2-F4", "length_angstrom": 1.341}
{"bond": "C2-O5", "length_angstrom": 1.331}
{"bond": "O5-C6", "length_angstrom": 1.459}
{"bond": "C6-C7", "length_angstrom": 1.519}
{"bond": "C7-C8", "length_angstrom": 1.524}
{"bond": "C8-C9", "length_angstrom": 1.520}
{"bond": "C9-Cl10", "length_angstrom": 1.807}
{"bond": "C9-C11", "length_angstrom": 1.520}
{"bond": "C11-C12", "length_angstrom": 1.525}
{"bond": "C12-C6", "length_angstrom": 1.517}
{"bond": "C6-H13", "length_angstrom": 1.089}
{"bond": "C7-H14", "length_angstrom": 1.088}
{"bond": "C7-H15", "length_angstrom": 1.091}
{"bond": "C8-H16", "length_angstrom": 1.093}
{"bond": "C8-H17", "length_angstrom": 1.089}
{"bond": "C9-H18", "length_angstrom": 1.087}
{"bond": "C11-H19", "length_angstrom": 1.089}
{"bond": "C11-H20", "length_angstrom": 1.093}
{"bond": "C12-H21", "length_angstrom": 1.091}
{"bond": "C12-H22", "length_angstrom": 1.089}

{"angle": "F1-C2-F3", "value_degrees": 108.1}
{"angle": "F1-C2-F4", "value_degrees": 108.0}
{"angle": "F1-C2-O5", "value_degrees": 108.6}
{"angle": "F3-C2-F4", "value_degrees": 106.1}
{"angle": "F3-C2-O5", "value_degrees": 113.0}
{"angle": "F4-C2-O5", "value_degrees": 112.8}
{"angle": "C2-O5-C6", "value_degrees": 115.8}
{"angle": "O5-C6-C7", "value_degrees": 109.0}
{"angle": "O5-C6-C12", "value_degrees": 106.5}
{"angle": "C7-C6-C12", "value_degrees": 111.9}
{"angle": "C6-C7-C8", "value_degrees": 111.5}
{"angle": "C7-C8-C9", "value_degrees": 112.3}
{"angle": "C8-C9-Cl10", "value_degrees": 109.8}
{"angle": "C8-C9-C11", "value_degrees": 111.6}